Distorted molecules: calculated positions (Å), relaxed positions (Å), forces (eV/Å, ±0.009) and work on the way back, half of force times distance (eV); atoms in the order of the SMILES, hydrogens last

## O=C(O)[C@@H](CCl)c1ccncc1

{"atoms": ["O", "C", "O", "C", "C", "Cl", "C", "C", "C", "N", "C", "C", "H", "H", "H", "H", "H", "H", "H", "H"],
 "positions": [[0.008, -1.782, -2.066], [-0.555, -0.741, -1.852], [-0.795, 0.179, -2.798], [-1.03, -0.283, -0.489], [-1.579, -1.463, 0.296], [-3.521, -2.26, -0.684], [0.125, 0.343, 0.263], [-0.006, 1.599, 0.844], [1.064, 2.129, 1.556], [2.229, 1.502, 1.718], [2.346, 0.296, 1.155], [1.337, -0.323, 0.428], [-0.427, -0.168, -3.622], [-1.81, 0.462, -0.625], [-1.826, -1.163, 1.31], [-0.865, -2.281, 0.31], [-0.924, 2.163, 0.743], [0.981, 3.107, 2.012], [3.298, -0.201, 1.291], [1.501, -1.296, -0.015]],
 "relaxed_positions": [[0.008, -1.782, -2.066], [-0.555, -0.741, -1.852], [-0.795, 0.179, -2.798], [-1.03, -0.283, -0.489], [-1.579, -1.463, 0.296], [-3.073, -2.076, -0.457], [0.125, 0.343, 0.263], [-0.006, 1.599, 0.844], [1.064, 2.129, 1.556], [2.229, 1.502, 1.718], [2.346, 0.296, 1.155], [1.337, -0.323, 0.428], [-0.427, -0.168, -3.622], [-1.81, 0.462, -0.625], [-1.826, -1.163, 1.31], [-0.865, -2.281, 0.31], [-0.924, 2.163, 0.743], [0.981, 3.107, 2.012], [3.298, -0.201, 1.291], [1.501, -1.296, -0.015]],
 "forces": [[-0.001, 0.021, 0.065], [0.016, -0.037, -0.142], [0.018, 0.001, 0.026], [-0.835, -0.326, -0.496], [-0.67, -0.061, -0.545], [2.86, 1.196, 1.418], [0.016, -0.147, 0.223], [-0.112, 0.046, 0.017], [0.008, 0.035, -0.028], [-0.001, -0.056, -0.003], [0.026, 0.037, 0.008], [-0.013, -0.037, -0.014], [-0.03, 0.004, 0.03], [0.027, 0.046, -0.006], [-0.769, -0.209, -0.171], [-0.565, -0.456, -0.376], [0.027, -0.021, 0.011], [-0.006, -0.014, -0.008], [-0.006, -0.004, 0.0], [0.009, -0.015, -0.008]],
 "work": [[0.0], [0.0], [0.0], [0.0], [0.0], [0.912], [0.0], [0.0], [0.0], [0.0], [0.0], [0.0], [0.0], [0.0], [0.0], [0.0], [0.0], [0.0], [0.0], [0.0]]}

Sum of the work: 0.912 eV. Energy above the relaxed shape: 1.399 eV

## C=C[C@@H](CO)S/C=C\OC

{"atoms": ["C", "C", "C", "C", "O", "S", "C", "C", "O", "C", "H", "H", "H", "H", "H", "H", "H", "H", "H", "H", "H", "H"],
 "positions": [[-1.942, 3.229, 0.498], [-1.057, 2.219, 0.301], [-1.456, 0.779, 0.349], [-1.174, 0.096, -0.995], [-1.513, -1.249, -0.971], [-0.562, -0.091, 1.741], [1.111, 0.071, 1.266], [1.832, -0.836, 0.514], [1.195, -1.929, 0.045], [2.104, -2.821, -0.673], [-3.002, 2.984, 0.731], [-1.681, 4.218, 0.411], [-0.08, 2.42, 0.079], [-2.443, 0.612, 0.623], [-1.798, 0.572, -1.746], [-0.113, 0.228, -1.297], [-0.944, -1.73, -0.395], [1.67, 0.93, 1.633], [2.841, -0.693, 0.331], [1.423, -3.599, -1.104], [2.8, -3.223, 0.03], [2.626, -2.268, -1.433]],
 "relaxed_positions": [[-1.945, 3.201, 0.491], [-1.066, 2.218, 0.301], [-1.415, 0.768, 0.359], [-1.175, 0.08, -0.982], [-1.536, -1.279, -0.98], [-0.545, -0.092, 1.726], [1.14, 0.095, 1.261], [1.8, -0.82, 0.542], [1.211, -1.924, 0.037], [2.087, -2.8, -0.66], [-2.981, 2.988, 0.722], [-1.653, 4.239, 0.428], [-0.033, 2.455, 0.07], [-2.464, 0.644, 0.635], [-1.795, 0.571, -1.732], [-0.127, 0.217, -1.271], [-0.939, -1.718, -0.364], [1.694, 0.951, 1.615], [2.856, -0.703, 0.32], [1.463, -3.564, -1.11], [2.795, -3.262, 0.029], [2.627, -2.266, -1.441]],
 "forces": [[-0.733, -3.267, 0.088], [-3.597, 0.324, 0.789], [2.77, 0.153, -0.343], [0.577, 0.14, 0.359], [-1.175, -0.252, -1.036], [-0.187, -0.042, -0.357], [1.714, -0.582, -0.892], [-4.022, 1.16, 1.963], [1.24, -0.519, -0.752], [-2.077, -0.063, 0.101], [0.917, 0.284, -0.194], [0.61, 2.075, -0.099], [2.424, 0.497, -0.553], [-1.955, -0.037, 0.398], [-0.063, 0.039, -0.113], [-0.439, 0.137, 0.256], [0.811, -0.218, 0.738], [-0.132, -0.146, -0.075], [1.839, 0.059, -0.491], [0.955, 0.642, 0.321], [0.418, -0.507, 0.36], [0.108, 0.122, -0.468]],
 "work": [[0.047], [0.016], [0.054], [0.001], [0.022], [0.001], [0.02], [0.101], [0.012], [0.018], [0.011], [0.029], [0.068], [0.022], [-0.001], [0.006], [0.012], [-0.002], [0.016], [0.029], [0.009], [0.002]]}

Sum of the work: 0.493 eV. Energy above the relaxed shape: 0.486 eV